Relaxed molecules: calculated positions (Å); atoms in the order of the SMILES, hydrogens last

# C=C(C)/C=C\[C@@H]1C[C@H]1c1ccc(N)cc1

32
C=C(C)/C=C\[C@@H]1C[C@H]1c1ccc(N)cc1
C -0.527 -2.497 0.278
C -1.741 -2.618 0.830
C -2.109 -3.812 1.665
C -2.811 -1.630 0.630
C -2.681 -0.294 0.601
C -1.436 0.458 0.807
C -1.479 1.946 1.008
C -0.946 1.400 -0.287
C 0.496 1.446 -0.626
C 0.897 1.522 -1.959
C 2.239 1.546 -2.315
C 3.231 1.496 -1.336
N 4.586 1.459 -1.688
C 2.840 1.414 0.000
C 1.497 1.391 0.346
H -0.273 -1.663 -0.362
H 0.231 -3.251 0.440
H -2.386 -3.509 2.676
H -2.973 -4.325 1.238
H -1.285 -4.519 1.727
H -3.811 -2.038 0.523
H -3.573 0.299 0.424
H -0.642 -0.076 1.312
H -2.448 2.423 0.985
H -0.768 2.386 1.693
H -1.607 1.488 -1.139
H 0.145 1.564 -2.737
H 2.520 1.602 -3.359
H 5.200 1.807 -0.971
H 4.787 1.896 -2.573
H 3.596 1.365 0.774
H 1.233 1.327 1.394

C4=C5 Z: C2 and C6 on the same side

# C/C(=C\C(C)C)c1ccncc1

27
C/C(=C\C(C)C)c1ccncc1
C 1.278 0.007 -1.646
C 0.230 -0.129 -0.577
C 0.377 0.311 0.682
C 1.564 0.982 1.304
C 1.229 2.437 1.634
C 1.981 0.232 2.569
C -1.047 -0.759 -0.988
C -1.523 -0.657 -2.296
C -2.736 -1.245 -2.634
N -3.496 -1.935 -1.783
C -3.028 -2.050 -0.536
C -1.834 -1.496 -0.099
H 1.395 -0.931 -2.190
H 2.243 0.287 -1.237
H 0.996 0.769 -2.375
H -0.472 0.208 1.354
H 2.403 0.973 0.607
H 0.971 2.996 0.735
H 0.380 2.486 2.317
H 2.077 2.926 2.115
H 2.246 -0.801 2.346
H 1.162 0.222 3.291
H 2.837 0.715 3.038
H -0.971 -0.114 -3.049
H -3.115 -1.155 -3.645
H -3.640 -2.625 0.148
H -1.510 -1.660 0.918

C2=C3 E: C7 and C4 on opposite sides

# C#C/C=C\OCC(=C)C(C)(C)C

28
C#C/C=C\OCC(=C)C(C)(C)C
C -0.610 -4.350 0.035
C -0.404 -3.548 0.916
C -0.181 -2.608 1.957
C 0.560 -1.501 1.804
O 1.194 -1.217 0.650
C 1.706 0.117 0.569
C 0.638 1.160 0.373
C 0.581 2.161 1.258
C -0.293 1.037 -0.828
C -1.417 0.037 -0.524
C -0.933 2.384 -1.166
C 0.487 0.547 -2.052
H -0.783 -5.053 -0.740
H -0.630 -2.786 2.922
H 0.685 -0.792 2.614
H 2.281 0.339 1.471
H 2.390 0.094 -0.277
H -0.116 2.980 1.167
H 1.254 2.186 2.105
H -1.977 0.348 0.359
H -2.105 0.000 -1.370
H -1.033 -0.966 -0.355
H -0.179 3.150 -1.347
H -1.591 2.728 -0.368
H -1.538 2.278 -2.066
H 0.887 -0.454 -1.896
H -0.182 0.506 -2.913
H 1.309 1.221 -2.296

C3=C4 Z: C2 and O5 on the same side

# O=C(C/C=C/C[N+](=O)[O-])OO

18
O=C(C/C=C/C[N+](=O)[O-])OO
O 0.659 -2.727 -0.958
C -0.367 -2.364 -0.439
C -0.987 -0.998 -0.536
C 0.054 0.074 -0.435
C -0.003 1.059 0.458
C 1.049 2.112 0.547
N 0.446 3.468 0.312
O 0.957 4.174 -0.541
O -0.512 3.770 1.006
O -1.127 -3.179 0.310
O -0.555 -4.496 0.362
H -1.473 -0.955 -1.514
H -1.756 -0.886 0.225
H 0.880 0.010 -1.132
H -0.822 1.131 1.161
H 1.477 2.171 1.546
H 1.829 1.991 -0.195
H 0.251 -4.357 -0.179

C4=C5 E: C3 and C6 on opposite sides

# CC(=O)Nc1nccc(C(N)=O)n1

21
CC(=O)Nc1nccc(C(N)=O)n1
C 1.086 -2.913 -1.609
C 1.916 -2.219 -0.573
O 3.008 -2.619 -0.230
N 1.435 -1.064 0.039
C 0.269 -0.341 -0.100
N -0.661 -0.737 -0.965
C -1.757 0.022 -1.031
C -1.938 1.156 -0.259
C -0.898 1.471 0.604
C -1.011 2.691 1.485
N 0.062 2.909 2.268
O -2.005 3.391 1.453
N 0.207 0.736 0.696
H 1.649 -3.778 -1.944
H 0.874 -2.245 -2.440
H 0.127 -3.212 -1.197
H 2.077 -0.686 0.718
H -2.513 -0.303 -1.734
H -2.819 1.774 -0.305
H 0.836 2.271 2.236
H 0.057 3.696 2.888

# O=C(O)C1=CCC[C@@H]1Cl

16
O=C(O)C1=CCC[C@@H]1Cl
O -1.976 1.993 -0.768
C -1.046 1.354 -1.192
O -0.596 1.468 -2.458
C -0.276 0.390 -0.394
C 0.818 -0.282 -0.771
C 1.311 -1.185 0.320
C 0.558 -0.665 1.555
C -0.691 0.013 0.995
Cl -2.069 -1.154 0.897
H -1.158 2.131 -2.879
H 1.269 -0.206 -1.750
H 2.393 -1.146 0.440
H 1.047 -2.220 0.088
H 0.319 -1.433 2.284
H 1.161 0.102 2.045
H -1.065 0.840 1.588

# CC(C)(C)C(CO)CO

25
CC(C)(C)C(CO)CO
C 1.756 -0.162 -1.234
C 0.555 0.490 -0.544
C -0.206 1.290 -1.603
C 1.064 1.457 0.528
C -0.345 -0.618 0.061
C 0.288 -1.303 1.277
O -0.174 -2.625 1.469
C -1.733 -0.106 0.419
O -2.458 -1.169 1.042
H 2.402 0.605 -1.663
H 1.426 -0.817 -2.041
H 2.356 -0.754 -0.545
H 0.479 1.966 -2.116
H -0.649 0.631 -2.351
H -1.000 1.896 -1.168
H 1.690 0.953 1.264
H 0.245 1.945 1.057
H 1.666 2.238 0.062
H -0.467 -1.393 -0.704
H 1.365 -1.384 1.152
H 0.107 -0.697 2.174
H -1.132 -2.566 1.524
H -2.267 0.223 -0.474
H -1.653 0.740 1.108
H -3.317 -0.841 1.308

# CO[C@@H](F)CC(C)C

21
CO[C@@H](F)CC(C)C
C 0.409 -1.195 -2.851
O 0.292 -1.182 -1.437
C -0.825 -0.517 -0.993
F -1.968 -1.214 -1.381
C -0.801 -0.441 0.510
C 0.403 0.300 1.085
C 0.365 0.233 2.606
C 0.457 1.751 0.618
H -0.376 -1.799 -3.302
H 0.357 -0.178 -3.249
H 1.379 -1.623 -3.081
H -0.912 0.460 -1.479
H -1.725 0.044 0.833
H -0.822 -1.468 0.881
H 1.304 -0.209 0.736
H 0.347 -0.799 2.956
H -0.529 0.732 2.989
H 1.234 0.724 3.040
H 1.285 2.276 1.093
H -0.465 2.273 0.886
H 0.591 1.832 -0.460

C3 [C@@H]: H12, F4, C5 clockwise seen from O2